## Enthalpies of homolysis (computed, gas phase, 298.15 K, ±0.4 kcal/mol)

### C=CC=NC

bond: radicals formed | enthalpy of homolysis (kcal/mol)
C-C: [CH]=C + [CH]=NC | 103.9
C-N: C=CC=[N] + [CH3] | 75.9
C-H: [CH]=CC=NC + [H] | 111.7
C-H: C=[C]C=NC + [H] | 105.9
C-H: C=C[C]=NC + [H] | 96.9
C-H: [CH2]N=CC=C + [H] | 83.4

### C=CC=NCC#N

C-C: [CH]=C + [CH]=NCC#N | 105.6
C-N: C=CC=[N] + [CH2]C#N | 66.4
C-C: [CH2]N=CC=C + [C]#N | 99.9
C-H: [CH]=CC=NCC#N + [H] | 111.9
C-H: C=[C]C=NCC#N + [H] | 105.0
C-H: C=C[C]=NCC#N + [H] | 99.1
C-H: C=CC=N[CH]C#N + [H] | 79.0

### C=CC=NCC(C)=O

C-C: [CH]=C + [CH]=NCC(C)=O | 105.1
C-N: C=CC=[N] + [CH2]C(C)=O | 70.2
C-C: [CH2]N=CC=C + C[C]=O | 65.6
C-C: C=CC=NC[C]=O + [CH3] | 85.8
C-H: [CH]=CC=NCC(C)=O + [H] | 111.9
C-H: C=[C]C=NCC(C)=O + [H] | 105.4
C-H: C=C[C]=NCC(C)=O + [H] | 98.8
C-H: C=CC=N[CH]C(C)=O + [H] | 77.2
C-H: [CH2]C(=O)CN=CC=C + [H] | 95.8